## Reaction enthalpies from bond strengths (calculated, gas phase, 298.15 K, bond dissociation enthalpies in kJ/mol, machine-learned potential, ±2 kJ/mol)

NC(=O)c1cnc(C(=O)O)nc1 + OO → NO + O=C(O)c1cnc(C(=O)O)nc1; broken N-C in NC(=O)c1cnc(C(=O)O)nc1 420, O-O in OO 210; formed N-O in NO 266, C-O in O=C(O)c1cnc(C(=O)O)nc1 464; ΔH 630 - 730 = -100 kJ/mol

CN=CCCCl + ClCl → CCl + ClCCC=NCl; broken C-N in CN=CCCCl 310, Cl-Cl in ClCl 242; formed C-Cl in CCl 350, N-Cl in ClCCC=NCl 228; ΔH 552 - 578 = -26 kJ/mol